Computed bonds broken and formed (isolated molecules, 298.15 K, bond dissociation enthalpies in kJ/mol, ±3 kJ/mol):

COC(=O)CC=Cc1cccc(C(C)=O)c1 + BrBr (bromine) → COC(=O)CC=Cc1cccc(Br)c1 + CC(=O)Br: ΔH -31.4 kJ/mol
  broken: C-C in COC(=O)CC=Cc1cccc(C(C)=O)c1 409.8, Br-Br in BrBr (bromine) 192.5
  formed: C-Br in COC(=O)CC=Cc1cccc(Br)c1 343.7, C-Br in CC(=O)Br 290.0